Electron affinities of radicals (calculated, isolated molecules, 298.15 K, ±0.5 kcal/mol)

radical               anion                  electron affinity (kcal/mol)
CN=C(CB([O])O)C(F)F   CN=C(CB([O-])O)C(F)F   77.6
CC[C]1C(=O)NC1C(=O)O  CC[C-]1C(=O)NC1C(=O)O  45.1
CCC1C(=O)[N]C1C(=O)O  CCC1C(=O)[N-]C1C(=O)O  85.2
CCC1[C](C(=O)O)NC1=O  CCC1C(=O)N[C-]1C(=O)O  39.1
CCC1C(=O)NC1C([O])=O  CCC1C(=O)NC1C(=O)[O-]  93.5